Electron affinities of radicals, computed (gas phase, 298.15 K, machine-learned potential, ±0.6 kcal/mol)

radical,anion,electron affinity (kcal/mol)
COc1cccc(NC(=O)[CH]C(C)C)c1,COc1cccc(NC(=O)[CH-]C(C)C)c1,42.0
COc1cccc([N]C(=O)CC(C)C)c1,COc1cccc([N-]C(=O)CC(C)C)c1,63.3
[CH2]C(=O)CC(=O)Nc1cccc(OC)c1,[CH2-]C(=O)CC(=O)Nc1cccc(OC)c1,64.4
COc1cccc([N]C(=O)CC(C)=O)c1,COc1cccc([N-]C(=O)CC(C)=O)c1,70.0
COc1cccc(NC(=O)[CH]C(C)=O)c1,COc1cccc(NC(=O)[CH-]C(C)=O)c1,72.1